## Conformers of C=C(O)CCl, calculated (gas phase, atoms numbered as in the SMILES, hydrogens last, ±0.1 kcal/mol)

conformer: shape, energy above the lowest (kcal/mol)
1: C1-C2-O3-H8 -158°; C1-C2-C4-Cl5 132°, 0.00
2: C1-C2-O3-H8 1°; C1-C2-C4-Cl5 0°, 0.76
3: C1-C2-O3-H8 -179°; C1-C2-C4-Cl5 1°, 3.34

10
C=C(O)CCl conformer 1, 0.00 kcal/mol
C -1.259 -0.848 -0.263
C -0.320 -0.062 0.260
O -0.495 0.531 1.472
C 1.011 0.135 -0.383
Cl 1.427 1.882 -0.465
H -1.087 -1.337 -1.208
H -2.188 -1.018 0.257
H 0.092 1.293 1.525
H 1.803 -0.325 0.202
H 1.017 -0.250 -1.396

10
C=C(O)CCl conformer 2, 0.76 kcal/mol
C -1.177 -0.568 0.394
C -0.033 0.103 0.305
O 0.520 0.842 1.313
C 0.878 0.196 -0.879
Cl 0.313 -0.711 -2.292
H -1.545 -1.129 -0.447
H -1.754 -0.560 1.308
H -0.044 0.779 2.087
H 0.982 1.236 -1.176
H 1.859 -0.187 -0.613

10
C=C(O)CCl conformer 3, 3.34 kcal/mol
C 0.712 -0.340 1.291
C 0.410 0.102 0.077
O 1.356 0.750 -0.675
C -0.906 -0.026 -0.629
Cl -2.163 -0.843 0.311
H -0.027 -0.853 1.880
H 1.703 -0.185 1.688
H 0.981 1.024 -1.514
H -0.777 -0.592 -1.551
H -1.289 0.964 -0.879